Dissociation curves, computed (isolated molecules, molecules kept rigid in the shapes that they have in contact, zero with the same shapes far apart, from a machine-learned potential, ±0.1 kcal/mol)

**O=C[C@@H](Cl)CO and F, O···H**

{"distance_angstrom": 1.29, "energy_kcal_per_mol": -0.5}
{"distance_angstrom": 1.49, "energy_kcal_per_mol": -7.5}
{"distance_angstrom": 1.69, "energy_kcal_per_mol": -8.9}
{"distance_angstrom": 1.89, "energy_kcal_per_mol": -8.2}
{"distance_angstrom": 2.09, "energy_kcal_per_mol": -6.9}
{"distance_angstrom": 2.39, "energy_kcal_per_mol": -5.0}
{"distance_angstrom": 2.69, "energy_kcal_per_mol": -3.5}
{"distance_angstrom": 3.19, "energy_kcal_per_mol": -2.0}
{"distance_angstrom": 3.69, "energy_kcal_per_mol": -1.2}
{"distance_angstrom": 4.69, "energy_kcal_per_mol": -0.5}
{"distance_angstrom": 5.69, "energy_kcal_per_mol": -0.3}
{"distance_angstrom": 7.69, "energy_kcal_per_mol": -0.1}

**NC(N)=[NH2+] and CCCC, H···C**

{"distance_angstrom": 2.08, "energy_kcal_per_mol": -3.9}
{"distance_angstrom": 2.28, "energy_kcal_per_mol": -6.7}
{"distance_angstrom": 2.48, "energy_kcal_per_mol": -7.4}
{"distance_angstrom": 2.68, "energy_kcal_per_mol": -7.0}
{"distance_angstrom": 2.88, "energy_kcal_per_mol": -6.3}
{"distance_angstrom": 3.18, "energy_kcal_per_mol": -5.0}
{"distance_angstrom": 3.48, "energy_kcal_per_mol": -3.9}
{"distance_angstrom": 3.98, "energy_kcal_per_mol": -2.5}
{"distance_angstrom": 4.48, "energy_kcal_per_mol": -1.7}
{"distance_angstrom": 5.48, "energy_kcal_per_mol": -0.8}
{"distance_angstrom": 6.48, "energy_kcal_per_mol": -0.4}
{"distance_angstrom": 8.48, "energy_kcal_per_mol": -0.2}

**CCOC=O and O=c1cc[nH]c(=O)[nH]1, O···H**

{"distance_angstrom": 1.54, "energy_kcal_per_mol": -2.0}
{"distance_angstrom": 1.74, "energy_kcal_per_mol": -6.7}
{"distance_angstrom": 1.94, "energy_kcal_per_mol": -7.7}
{"distance_angstrom": 2.14, "energy_kcal_per_mol": -7.1}
{"distance_angstrom": 2.34, "energy_kcal_per_mol": -6.1}
{"distance_angstrom": 2.64, "energy_kcal_per_mol": -4.4}
{"distance_angstrom": 2.94, "energy_kcal_per_mol": -3.1}
{"distance_angstrom": 3.44, "energy_kcal_per_mol": -1.7}
{"distance_angstrom": 3.94, "energy_kcal_per_mol": -1.0}
{"distance_angstrom": 4.94, "energy_kcal_per_mol": -0.3}
{"distance_angstrom": 5.94, "energy_kcal_per_mol": -0.1}
{"distance_angstrom": 7.94, "energy_kcal_per_mol": 0.0}